# Enthalpies of homolysis of CCCC(=S)OC, calculated (gas phase, 298.15 K, from a machine-learned potential, ±0.4 kcal/mol)

| bond | radicals formed | enthalpy of homolysis (kcal/mol) |
| --- | --- | --- |
| C-C | [CH3] + [CH2]CC(=S)OC | 90.3 |
| C-C | [CH2]C + [CH2]C(=S)OC | 78.5 |
| C-C | [CH2]CC + CO[C]=S | 89.8 |
| C-O | CCC[C]=S + C[O] | 95.7 |
| C-O | CCCC([O])=S + [CH3] | 62.5 |
| C-H | [CH2]CCC(=S)OC + [H] | 101.5 |
| C-H | C[CH]CC(=S)OC + [H] | 98.6 |
| C-H | CC[CH]C(=S)OC + [H] | 87.8 |
| C-H | [CH2]OC(=S)CCC + [H] | 99.4 |